Electron affinities of radicals, computed (gas phase, 298.15 K, machine-learned potential, ±0.02 eV):

radical,anion,electron affinity (eV)
N#Cc1c([NH])cccc1C(N)=O,N#Cc1c([NH-])cccc1C(N)=O,2.715
N#Cc1c(N)cccc1C([NH])=O,N#Cc1c(N)cccc1C([NH-])=O,3.345